## Computed conformers (gas phase, atoms numbered as in the SMILES, hydrogens last, ±0.4 kJ/mol)

### CC(=O)N(C)CC(F)(F)F

conformer: shape | energy above the lowest (kJ/mol)
1: C1-C2-N4-C5 -3°; C2-N4-C6-C7 101°; N4-C6-C7-F8 -57° | 0.0
2: C1-C2-N4-C5 -179°; C2-N4-C6-C7 94°; N4-C6-C7-F8 -59° | 1.7

### NC(=O)COC(=O)Cc1ccccc1

1: H15-N1-C2-O3 -177°; N1-C2-C4-O5 4°; C2-C4-O5-C6 92°; C4-O5-C6-O7 7°; O5-C6-C8-C9 74° | 0.0
2: H15-N1-C2-O3 178°; N1-C2-C4-O5 -1°; C2-C4-O5-C6 -179°; C4-O5-C6-O7 2°; O5-C6-C8-C9 85° | 7.3

### CSc1ccc(C(=O)O)cc1

1: C1-S2-C3-C4 2°; C5-C6-C7-O8 -1°; C6-C7-O9-H17 -180° | 0.0
2: C1-S2-C3-C4 -1°; C5-C6-C7-O8 -180°; C6-C7-O9-H17 -180° | 0.1
3: C1-S2-C3-C4 1°; C5-C6-C7-O8 18°; C6-C7-O9-H17 7° | 25.7
4: C1-S2-C3-C4 -179°; C5-C6-C7-O8 17°; C6-C7-O9-H17 7° | 26.1